Enthalpies of isomers of C11H17NO3, computed (isolated molecules, 298.15 K, machine-learned potential, ±3 kJ/mol)

{"isomer": "CO[C@](O)(CCO)Cc1ccc(N)cc1", "relative_enthalpy_kj_per_mol": 0.0}
{"isomer": "COCC[C@H](O)[C@H](O)c1ccc(N)cc1", "relative_enthalpy_kj_per_mol": 25.4}
{"isomer": "COc1ccc([C@H](O)[C@H](O)CCN)cc1", "relative_enthalpy_kj_per_mol": 31.4}
{"isomer": "CN(C)[C@H](O)[C@@H](O)COc1ccccc1", "relative_enthalpy_kj_per_mol": 70.2}